Computed geometry (gas phase, Å, at the energy minimum)

COCC[C@H](C)S(C)(=O)=O, C6H14O3S:

24
COCC[C@H](C)S(C)(=O)=O
C 2.823 1.916 -0.541
O 1.843 1.001 -0.108
C 0.629 1.646 0.208
C -0.356 0.597 0.680
C -0.614 -0.472 -0.378
C -1.359 0.059 -1.597
S -1.594 -1.807 0.301
C -0.539 -2.578 1.494
O -1.817 -2.767 -0.743
O -2.714 -1.239 0.998
H 3.047 2.652 0.237
H 3.721 1.349 -0.766
H 2.497 2.446 -1.441
H 0.790 2.386 1.000
H 0.250 2.182 -0.670
H -1.300 1.072 0.946
H 0.050 0.147 1.587
H 0.325 -0.936 -0.683
H -2.304 0.511 -1.297
H -1.563 -0.740 -2.304
H -0.754 0.814 -2.095
H -0.337 -1.898 2.316
H -1.101 -3.438 1.850
H 0.376 -2.902 1.006

Rotational constants (GHz): 2.228, 0.583, 0.557

COc1ccc(C[C@H](Cl)C2CCC2)cc1, C13H17ClO:

32
COc1ccc(C[C@H](Cl)C2CCC2)cc1
C 4.719 1.632 -0.539
O 4.033 1.430 0.680
C 2.924 0.643 0.639
C 2.417 0.055 -0.514
C 1.270 -0.736 -0.433
C 0.620 -0.956 0.774
C -0.635 -1.783 0.856
C -1.874 -0.911 1.044
Cl -3.281 -1.999 1.345
C -2.135 0.002 -0.133
C -3.427 0.841 -0.212
C -3.422 0.610 -1.740
C -2.483 -0.597 -1.514
C 1.151 -0.357 1.922
C 2.284 0.432 1.862
H 4.088 2.143 -1.268
H 5.574 2.254 -0.301
H 5.063 0.685 -0.959
H 2.894 0.199 -1.471
H 0.882 -1.189 -1.336
H -0.761 -2.372 -0.054
H -0.572 -2.482 1.690
H -1.782 -0.322 1.956
H -1.265 0.656 -0.225
H -3.384 1.866 0.151
H -4.258 0.322 0.262
H -4.377 0.419 -2.223
H -2.912 1.417 -2.264
H -1.669 -0.750 -2.220
H -3.048 -1.522 -1.404
H 0.670 -0.520 2.879
H 2.697 0.892 2.749

Rotational constants (GHz): 1.051, 0.249, 0.221

C1NC[C@H]2CNCS[C@@H]2N1, C6H13N3S:

23
C1NC[C@H]2CNCS[C@@H]2N1
C 0.540 1.896 -1.579
N 0.731 2.345 -0.213
C -0.112 1.581 0.698
C 0.276 0.110 0.616
C -0.601 -0.741 1.533
N -0.326 -2.172 1.511
C -0.438 -2.744 0.195
S 0.720 -2.052 -1.041
C 0.158 -0.342 -0.833
N 0.973 0.511 -1.678
H 1.155 2.500 -2.243
H -0.520 2.000 -1.887
H 0.510 3.330 -0.150
H 0.033 1.951 1.714
H -1.183 1.678 0.454
H 1.326 0.012 0.904
H -1.651 -0.606 1.253
H -0.501 -0.391 2.561
H 0.604 -2.346 1.873
H -1.457 -2.598 -0.164
H -0.232 -3.811 0.230
H -0.909 -0.310 -1.116
H 0.902 0.201 -2.639

Rotational constants (GHz): 2.064, 0.954, 0.692